Computed electron affinities of radicals (gas phase, 298.15 K, from a machine-learned potential, ±0.6 kcal/mol)

radical	anion	electron affinity (kcal/mol)
N[C](C(=O)OCCc1ccccc1)C(F)(F)F	N[C-](C(=O)OCCc1ccccc1)C(F)(F)F	44.2
[NH]C(C(=O)OCCc1ccccc1)C(F)(F)F	[NH-]C(C(=O)OCCc1ccccc1)C(F)(F)F	47.6